Computed heats of reaction (isolated molecules, 298.15 K, from a machine-learned potential, ±0.8 kcal/mol):

reaction: type, reaction enthalpy (kcal/mol), Gibbs energy of reaction (kcal/mol)
CC(=O)NC1CN(NC(C)=O)CCO1 + ClCl (chlorine) = CC(=O)NC1CN(NC(C)=O)C(Cl)CO1 + Cl (hydrogen chloride): chlorination of a saturated carbon, -32.7, -32.2
CC(=O)NC1CN(NC(C)=O)CCO1 + O (water) = CC(=O)NC1CN(N)CCO1 + CC(=O)O (acetic acid): hydrolysis of the C(=O)-N bond, 2.8, 2.3
CC(=O)NC1CN(NC(C)=O)CCO1 + C (methane) = CC (ethane) + CC(=O)NN1CCOC(NC=O)C1: exchange of groups with methane, 8.8, 8.7
CC(=O)NC1CN(NC(C)=O)CCO1 + ClCl (chlorine) = CC(=O)NC1CN(NC(=O)CCl)CCO1 + Cl (hydrogen chloride): chlorination of a saturated carbon, -24.2, -22.0